# Tautomers (calculated, isolated molecules, 298.15 K, ±0.7 kcal/mol)

| tautomer A | tautomer B | ΔH (A to B) (kcal/mol) | ΔG (A to B) (kcal/mol) |
| --- | --- | --- | --- |
| COC(=O)c1ccc2nc(SC)[nH]c2c1 | COC(O)=c1ccc2c(c1)N=C(SC)N=2 | 40.4 | 40.3 |
| COC(=O)c1ccc2nc(SC)[nH]c2c1 | COC(=O)C1C=CC2=NC(SC)=NC2=C1 | 33.7 | 33.6 |
| COC(=O)c1ccc2nc(SC)[nH]c2c1 | COC(=O)c1ccc2[nH]c(SC)nc2c1 | 0.2 | 0.0 |
| COC(=O)c1ccc2nc[nH]c2c1 | COC(=O)c1ccc2[nH]cnc2c1 | 0.1 | 0.0 |
| COC(=O)c1ccc2nc[nH]c2c1 | COC(=O)C1C=CC2=NC=NC2=C1 | 37.4 | 36.9 |
| COC(=O)c1ccc2nc[nH]c2c1 | COC(O)=c1ccc2c(c1)N=CN=2 | 42.6 | 42.4 |
| COC(=O)c1nc2ccc(C(C)(C)C)cc2[nH]1 | COC(=O)C1N=c2ccc(C(C)(C)C)cc2=N1 | 33.2 | 32.8 |
| COC(=O)c1nc2ccc(C(C)(C)C)cc2[nH]1 | COC(O)=C1N=c2ccc(C(C)(C)C)cc2=N1 | 27.9 | 28.4 |
| COC(=O)c1nc2ccc(C(C)(C)C)cc2[nH]1 | COC(=O)c1nc2cc(C(C)(C)C)ccc2[nH]1 | 0.2 | 0.1 |